Proton affinities of O=C(COP(=O)(O)O)NCCO, calculated (isolated molecules, 298.15 K, ±2 kJ/mol)

| ion formed | atom | proton affinity (kJ/mol) |
| --- | --- | --- |
| O=P(O)(O)OCC(=[OH+])NCCO | O | 926.2 |
| O=C(COP(O)(O)=[OH+])NCCO | O | 914.9 |
| O=C(COP(=O)(O)O)NCC[OH2+] | O | 912.6 |